Isomers, calculated (gas phase, 298.15 K):

C6H8O4 (±0.8 kJ/mol):

isomer	enthalpy above the lowest of these (kJ/mol)
CC(=O)OC(=O)/C=C/CO	0
CC(=O)OC(=O)/C=C\CO	5

C5H11ClN2O2 (±1.9 kJ/mol):

isomer	enthalpy above the lowest of these (kJ/mol)
CN(C)COC(=O)[C@H](N)Cl	0
CN(C)[C@H](N)C(=O)OCCl	26

C14H25N5O3 (±4 kJ/mol):

isomer	enthalpy above the lowest of these (kJ/mol)
CC(C)[C@H](/C=N/O)C(C)(C)[C@H]1CCO[C@@H](Cn2cnnn2)O1	0
CNC1(C(=O)[C@]23CCC[C@H]2CC[C@@](NN)([N+](=O)[O-])N3)CCC1	104

C4H10N2S (±1.4 kJ/mol):

isomer	enthalpy above the lowest of these (kJ/mol)
CN(C)CC(N)=S	0
CSC/C=N/CN	38
NCC/N=C/CS	40
NCC/C=N/CS	42
CSC/N=C/CN	51

C8H11BrO (±0.8 kJ/mol):

isomer	enthalpy above the lowest of these (kJ/mol)
C=CC/C=C\OCC(=C)Br	0
C=CC/C=C/OCC(=C)Br	0

C11H13N7O2S (±1.3 kJ/mol):

isomer	enthalpy above the lowest of these (kJ/mol)
O/N=C(\COc1nnc2ncncc2n1)[C@H]1NCCCS1	0
O/N=C(/COc1nnc2ncncc2n1)[C@H]1NCCCS1	12